Conformers (calculated, gas phase, atoms numbered as in the SMILES, hydrogens last, ±0.4 kJ/mol):

Nc1ccc(CSSCOc2ccccc2)cc1

{"conformer": "1", "shape": "H19-N1-C2-C3 156°; C4-C5-C6-S7 63°; C5-C6-S7-S8 56°; C6-S7-S8-C9 89°; S7-S8-C9-O10 -64°", "delta_e_kj_per_mol": 0.0}
{"conformer": "2", "shape": "H19-N1-C2-C3 156°; C4-C5-C6-S7 67°; C5-C6-S7-S8 62°; C6-S7-S8-C9 -85°; S7-S8-C9-O10 -67°", "delta_e_kj_per_mol": 4.8}
{"conformer": "3", "shape": "H19-N1-C2-C3 155°; C4-C5-C6-S7 -103°; C5-C6-S7-S8 61°; C6-S7-S8-C9 -89°; S7-S8-C9-O10 -70°", "delta_e_kj_per_mol": 5.9}
{"conformer": "4", "shape": "H19-N1-C2-C3 -25°; C4-C5-C6-S7 -102°; C5-C6-S7-S8 56°; C6-S7-S8-C9 -89°; S7-S8-C9-O10 -154°", "delta_e_kj_per_mol": 6.4}
{"conformer": "5", "shape": "H19-N1-C2-C3 157°; C4-C5-C6-S7 95°; C5-C6-S7-S8 179°; C6-S7-S8-C9 87°; S7-S8-C9-O10 -65°", "delta_e_kj_per_mol": 6.9}

Nc1ccc(CSSCc2ccccc2)cc1

{"conformer": "1", "shape": "H18-N1-C2-C3 27°; C4-C5-C6-S7 -75°; C5-C6-S7-S8 -58°; C6-S7-S8-C9 90°; S7-S8-C9-C10 180°", "delta_e_kj_per_mol": 0.0}
{"conformer": "2", "shape": "H18-N1-C2-C3 27°; C4-C5-C6-S7 76°; C5-C6-S7-S8 61°; C6-S7-S8-C9 -90°; S7-S8-C9-C10 -57°", "delta_e_kj_per_mol": 0.3}
{"conformer": "3", "shape": "H18-N1-C2-C3 -158°; C4-C5-C6-S7 75°; C5-C6-S7-S8 61°; C6-S7-S8-C9 -90°; S7-S8-C9-C10 -57°", "delta_e_kj_per_mol": 0.3}
{"conformer": "4", "shape": "H18-N1-C2-C3 156°; C4-C5-C6-S7 -92°; C5-C6-S7-S8 -179°; C6-S7-S8-C9 -90°; S7-S8-C9-C10 60°", "delta_e_kj_per_mol": 0.4}
{"conformer": "5", "shape": "H18-N1-C2-C3 27°; C4-C5-C6-S7 -111°; C5-C6-S7-S8 56°; C6-S7-S8-C9 91°; S7-S8-C9-C10 -63°", "delta_e_kj_per_mol": 1.2}

O=C(O)CCSSCc1ccc(C(F)(F)F)cc1

{"conformer": "1", "shape": "O1-C2-O3-H19 2°; O1-C2-C4-C5 -122°; C2-C4-C5-S6 168°; C4-C5-S6-S7 -54°; C5-S6-S7-C8 -83°", "delta_e_kj_per_mol": 0.0}
{"conformer": "2", "shape": "O1-C2-O3-H19 1°; O1-C2-C4-C5 15°; C2-C4-C5-S6 73°; C4-C5-S6-S7 170°; C5-S6-S7-C8 91°", "delta_e_kj_per_mol": 2.2}
{"conformer": "3", "shape": "O1-C2-O3-H19 -2°; O1-C2-C4-C5 136°; C2-C4-C5-S6 -58°; C4-C5-S6-S7 -59°; C5-S6-S7-C8 -90°", "delta_e_kj_per_mol": 3.4}
{"conformer": "4", "shape": "O1-C2-O3-H19 2°; O1-C2-C4-C5 -93°; C2-C4-C5-S6 -176°; C4-C5-S6-S7 170°; C5-S6-S7-C8 -90°", "delta_e_kj_per_mol": 4.1}
{"conformer": "5", "shape": "O1-C2-O3-H19 -1°; O1-C2-C4-C5 -20°; C2-C4-C5-S6 -70°; C4-C5-S6-S7 -71°; C5-S6-S7-C8 -85°", "delta_e_kj_per_mol": 7.5}

O=C(O)CCSSCc1ccc(Cl)cc1

{"conformer": "1", "shape": "O1-C2-O3-H16 0°; O1-C2-C4-C5 22°; C2-C4-C5-S6 70°; C4-C5-S6-S7 63°; C5-S6-S7-C8 89°", "delta_e_kj_per_mol": 0.0}
{"conformer": "2", "shape": "O1-C2-O3-H16 -1°; O1-C2-C4-C5 -6°; C2-C4-C5-S6 179°; C4-C5-S6-S7 59°; C5-S6-S7-C8 88°", "delta_e_kj_per_mol": 0.5}
{"conformer": "3", "shape": "O1-C2-O3-H16 0°; O1-C2-C4-C5 -116°; C2-C4-C5-S6 171°; C4-C5-S6-S7 -53°; C5-S6-S7-C8 -83°", "delta_e_kj_per_mol": 1.5}
{"conformer": "4", "shape": "O1-C2-O3-H16 -1°; O1-C2-C4-C5 109°; C2-C4-C5-S6 -173°; C4-C5-S6-S7 53°; C5-S6-S7-C8 84°", "delta_e_kj_per_mol": 1.5}
{"conformer": "5", "shape": "O1-C2-O3-H16 -1°; O1-C2-C4-C5 127°; C2-C4-C5-S6 -58°; C4-C5-S6-S7 -65°; C5-S6-S7-C8 99°", "delta_e_kj_per_mol": 2.0}

O=C(O)CSSCBr

{"conformer": "1", "shape": "O1-C2-O3-H9 -2°; O1-C2-C4-S5 87°; C2-C4-S5-S6 -87°; C4-S5-S6-C7 84°; S5-S6-C7-Br8 63°", "delta_e_kj_per_mol": 0.0}
{"conformer": "2", "shape": "O1-C2-O3-H9 0°; O1-C2-C4-S5 -4°; C2-C4-S5-S6 74°; C4-S5-S6-C7 -97°; S5-S6-C7-Br8 -72°", "delta_e_kj_per_mol": 0.8}
{"conformer": "3", "shape": "O1-C2-O3-H9 0°; O1-C2-C4-S5 -9°; C2-C4-S5-S6 -63°; C4-S5-S6-C7 -95°; S5-S6-C7-Br8 75°", "delta_e_kj_per_mol": 2.0}
{"conformer": "4", "shape": "O1-C2-O3-H9 1°; O1-C2-C4-S5 9°; C2-C4-S5-S6 -76°; C4-S5-S6-C7 96°; S5-S6-C7-Br8 180°", "delta_e_kj_per_mol": 2.1}
{"conformer": "5", "shape": "O1-C2-O3-H9 1°; O1-C2-C4-S5 -7°; C2-C4-S5-S6 -88°; C4-S5-S6-C7 79°; S5-S6-C7-Br8 -101°", "delta_e_kj_per_mol": 3.3}

O=C(O)CSSC[C@H]1CO1

{"conformer": "1", "shape": "O1-C2-O3-H11 -2°; O1-C2-C4-S5 1°; C2-C4-S5-S6 91°; C4-S5-S6-C7 -77°; S5-S6-C7-C8 109°", "delta_e_kj_per_mol": 0.0}
{"conformer": "2", "shape": "O1-C2-O3-H11 179°; O1-C2-C4-S5 102°; C2-C4-S5-S6 141°; C4-S5-S6-C7 -90°; S5-S6-C7-C8 88°; hydrogen bond O3-H···O10 1.82 Å", "delta_e_kj_per_mol": 2.5}
{"conformer": "3", "shape": "O1-C2-O3-H11 0°; O1-C2-C4-S5 -3°; C2-C4-S5-S6 77°; C4-S5-S6-C7 -94°; S5-S6-C7-C8 -66°", "delta_e_kj_per_mol": 2.8}
{"conformer": "4", "shape": "O1-C2-O3-H11 2°; O1-C2-C4-S5 -5°; C2-C4-S5-S6 -111°; C4-S5-S6-C7 91°; S5-S6-C7-C8 -46°", "delta_e_kj_per_mol": 4.5}
{"conformer": "5", "shape": "O1-C2-O3-H11 -2°; O1-C2-C4-S5 94°; C2-C4-S5-S6 -79°; C4-S5-S6-C7 87°; S5-S6-C7-C8 160°", "delta_e_kj_per_mol": 4.9}